Electron affinities of radicals (calculated, gas phase, 298.15 K, from a machine-learned potential, ±0.5 kcal/mol)

radical: anion; electron affinity (kcal/mol)
- N#Cc1ccc(C2=CC(C3CC3)=N[N]2)cc1: N#Cc1ccc(-c2cc(C3CC3)n[n-]2)cc1; 74.8
- O=C([N]CF)Nc1ccc(Cl)cc1: O=C([N-]CF)Nc1ccc(Cl)cc1; 76.2
- O=C([N]c1ccc(Cl)cc1)NCF: O=C([N-]c1ccc(Cl)cc1)NCF; 69.4
- CN(C)C(CC[NH])CCC(C)(C)C: CN(C)C(CC[NH-])CCC(C)(C)C; 20.5
- NCC1=CC=C(C=O)[N]1: NCc1ccc(C=O)[n-]1; 68.4
- C#CC1CC(C[NH])CO1: C#CC1CC(C[NH-])CO1; 24.6
- O=C[CH]Nc1cccc(O)c1: O=C[CH-]Nc1cccc(O)c1; 37.4
- O=CC[N]c1cccc(O)c1: O=CC[N-]c1cccc(O)c1; 49.3
- [O]c1cccc(NCC=O)c1: O=CCNc1cccc([O-])c1; 53.1
- [NH]Cc1ccc(-c2ccc([N+](=O)[O-])cc2)cc1: [NH-]Cc1ccc(-c2ccc([N+](=O)[O-])cc2)cc1; 34.2